Reaction energies, computed (isolated molecules, 298.15 K, ±0.8 kcal/mol):

reaction	ΔH (kcal/mol)	ΔG (kcal/mol)
CN1CCC(S(C)(=O)=O)CC1=O + chlorine (ClCl) ⇌ CS(=O)(=O)C1CCN(CCl)C(=O)C1 + hydrogen chloride (Cl)	-30.1	-28.8
CN1CCC(S(C)(=O)=O)CC1=O + chlorine (ClCl) ⇌ CN1CCC(Cl)(S(C)(=O)=O)CC1=O + hydrogen chloride (Cl)	-28.3	-27.3
CN1CCC(S)CC1=O + chlorine (ClCl) ⇌ CN1CCC(S)(Cl)CC1=O + hydrogen chloride (Cl)	-29.7	-28.7
CN1CCC(S)CC1=O + chlorine (ClCl) ⇌ CN1CC(Cl)C(S)CC1=O + hydrogen chloride (Cl)	-29.7	-28.7
CN1CCCCC1=O + chlorine (ClCl) ⇌ CN1CC(Cl)CCC1=O + hydrogen chloride (Cl)	-30.3	-29.7
CN1CCCCC1=O + chlorine (ClCl) ⇌ O=C1CCCCN1CCl + hydrogen chloride (Cl)	-30.8	-29.7
COC(=O)C1CCN(Br)C(=O)C1 + water (O) ⇌ methanol (CO) + O=C(O)C1CCN(Br)C(=O)C1	5.2	4.0
COC(=O)C1CCN(Br)C(=O)C1 + chlorine (ClCl) ⇌ COC(=O)C1CC(=O)N(Br)C(Cl)C1 + hydrogen chloride (Cl)	-31.4	-30.4
COC(=O)C1CCN(C(=O)OC)C(=O)C1 + chlorine (ClCl) ⇌ COC(=O)C1CCN(C(=O)OC)C(=O)C1Cl + hydrogen chloride (Cl)	-26.5	-25.6
COC(=O)C1CCN(C(=O)OC)C(=O)C1 + water (O) ⇌ methanol (CO) + COC(=O)N1CCC(C(=O)O)CC1=O	5.2	3.9
COC(=O)C1CCN(C(C)=O)C(=O)C1 + methane (C) ⇌ ethane (CC) + COC(=O)C1CCN(C=O)C(=O)C1	6.2	5.1
COC(=O)C1CCN(C(C)=O)C(=O)C1 + chlorine (ClCl) ⇌ COC(=O)C1CCN(C(C)=O)C(=O)C1Cl + hydrogen chloride (Cl)	-26.3	-25.5
COC(=O)C1CCN(C(F)(F)F)C(=O)C1 + chlorine (ClCl) ⇌ COC(=O)C1CC(=O)N(C(F)(F)F)C(Cl)C1 + hydrogen chloride (Cl)	-30.7	-29.8
COC(=O)C1CCN(C(F)(F)F)C(=O)C1 + methane (C) ⇌ CC1CCN(C(F)(F)F)C(=O)C1 + methyl formate (COC=O)	7.4	5.3
COC(=O)C1CCN(C(N)=O)C(=O)C1 + water (O) ⇌ COC(=O)C1CCN(C(=O)O)C(=O)C1 + ammonia (N)	1.7	1.8
COC(=O)C1CCN(C(N)=O)C(=O)C1 + methane (C) ⇌ CC1CCN(C(N)=O)C(=O)C1 + methyl formate (COC=O)	7.9	5.4